## Acidities of SCCCCCS (calculated, isolated molecules, 298.15 K, machine-learned potential, ±0.4 kcal/mol)

ion formed  atom  deprotonation enthalpy (kcal/mol)
[S-]CCCCCS  S     349.6